Bond dissociation enthalpies, computed (isolated molecules, 298.15 K, ±2 kJ/mol)

Cc1ccc(NN)cc1

{"bond": "C-C", "radicals_formed": "methyl radical ([CH3]) + NNc1cc[c]cc1", "bond_dissociation_enthalpy_kj_per_mol": 433.9}
{"bond": "C-N", "radicals_formed": "Cc1cc[c]cc1 + [NH]N", "bond_dissociation_enthalpy_kj_per_mol": 350.5}
{"bond": "N-N", "radicals_formed": "Cc1ccc([NH])cc1 + amino radical ([NH2])", "bond_dissociation_enthalpy_kj_per_mol": 221.6}
{"bond": "C-H", "radicals_formed": "[CH2]c1ccc(NN)cc1 + hydrogen atom ([H])", "bond_dissociation_enthalpy_kj_per_mol": 369.9}
{"bond": "C-H", "radicals_formed": "Cc1[c]cc(NN)cc1 + hydrogen atom ([H])", "bond_dissociation_enthalpy_kj_per_mol": 469.8}
{"bond": "C-H", "radicals_formed": "Cc1c[c]c(NN)cc1 + hydrogen atom ([H])", "bond_dissociation_enthalpy_kj_per_mol": 470.9}
{"bond": "N-H", "radicals_formed": "Cc1ccc([N]N)cc1 + hydrogen atom ([H])", "bond_dissociation_enthalpy_kj_per_mol": 314.5}
{"bond": "N-H", "radicals_formed": "Cc1ccc(N[NH])cc1 + hydrogen atom ([H])", "bond_dissociation_enthalpy_kj_per_mol": 333.8}

O=C(OCF)OC[N+](=O)[O-]

{"bond": "C-O", "radicals_formed": "O=[C]OC[N+](=O)[O-] + [O]CF", "bond_dissociation_enthalpy_kj_per_mol": 416.8}
{"bond": "C-O", "radicals_formed": "[O]C(=O)OC[N+](=O)[O-] + [CH2]F", "bond_dissociation_enthalpy_kj_per_mol": 404.9}
{"bond": "C-F", "radicals_formed": "[CH2]OC(=O)OC[N+](=O)[O-] + fluorine atom ([F])", "bond_dissociation_enthalpy_kj_per_mol": 483.8}
{"bond": "C-O", "radicals_formed": "O=[C]OCF + [O]C[N+](=O)[O-]", "bond_dissociation_enthalpy_kj_per_mol": 420.9}
{"bond": "C-O", "radicals_formed": "[O]C(=O)OCF + [CH2][N+](=O)[O-]", "bond_dissociation_enthalpy_kj_per_mol": 369.1}
{"bond": "C-H", "radicals_formed": "O=C(O[CH]F)OC[N+](=O)[O-] + hydrogen atom ([H])", "bond_dissociation_enthalpy_kj_per_mol": 431.4}
{"bond": "C-H", "radicals_formed": "O=C(O[CH][N+](=O)[O-])OCF + hydrogen atom ([H])", "bond_dissociation_enthalpy_kj_per_mol": 421.9}
{"bond": "C-N", "radicals_formed": "[CH2]OC(=O)OCF + O=[N+][O-]", "bond_dissociation_enthalpy_kj_per_mol": 245.0}